## Bond dissociation enthalpies, computed (isolated molecules, 298.15 K, ±0.02 eV)

### CSc1ccc(C(C)=O)nc1

bond: radicals formed | bond dissociation enthalpy (eV)
C-H: CSc1c[c]c(C(C)=O)nc1 + [H] | 4.974
C-H: CSc1[c]cc(C(C)=O)nc1 + [H] | 4.837
C-H: CSc1[c]nc(C(C)=O)cc1 + [H] | 4.621
C-H: [CH2]C(=O)c1ccc(SC)cn1 + [H] | 4.147
C-C: CSc1cc[c]nc1 + C[C]=O | 4.125
C-H: [CH2]Sc1ccc(C(C)=O)nc1 + [H] | 4.098
C-C: CSc1ccc([C]=O)nc1 + [CH3] | 3.835
C-S: C[S] + CC(=O)c1cc[c]cn1 | 3.787
C-S: [CH3] + CC(=O)c1ccc([S])cn1 | 2.975

### OC1CCO1

C-H: OC1[CH]CO1 + [H] | 4.491
O-H: [O]C1CCO1 + [H] | 4.484
C-O: [OH] + [CH]1CCO1 | 4.353
C-H: OC1C[CH]O1 + [H] | 4.192
C-H: O[C]1CCO1 + [H] | 4.144

### BrC=CCc1ccccc1

C-H: BrC=CCc1cc[c]cc1 + [H] | 4.897
C-H: BrC=CCc1[c]cccc1 + [H] | 4.884
C-H: BrC=CCc1c[c]ccc1 + [H] | 4.881
C-H: Br[C]=CCc1ccccc1 + [H] | 4.722
C-H: BrC=[C]Cc1ccccc1 + [H] | 4.627
C-C: [CH]=CBr + [CH2]c1ccccc1 | 3.838
C-C: [CH2]C=CBr + [c]1ccccc1 | 3.785
C-Br: [Br] + [CH]=CCc1ccccc1 | 3.528
C-H: BrC=C[CH]c1ccccc1 + [H] | 3.369

### C=CC1(N(C)C)CC(OC)c2n[nH]nc21

C-H: [CH]=CC1(N(C)C)CC(OC)c2n[nH]nc21 + [H] | 4.851
C-H: C=[C]C1(N(C)C)CC(OC)c2n[nH]nc21 + [H] | 4.709
N-H: C=CC1(N(C)C)CC(OC)C2=N[N]N=C21 + [H] | 4.675
C-H: C=CC1(N(C)C)[CH]C(OC)c2n[nH]nc21 + [H] | 4.260
C-H: [CH2]OC1CC(C=C)(N(C)C)c2n[nH]nc21 + [H] | 4.246
C-H: [CH2]N(C)C1(C=C)CC(OC)c2n[nH]nc21 + [H] | 4.041
C-O: C=CC1(N(C)C)CC([O])c2n[nH]nc21 + [CH3] | 3.737
C-H: C=CC1(N(C)C)C[C](OC)c2n[nH]nc21 + [H] | 3.714
C-C: [CH]=C + COC1C[C](N(C)C)c2n[nH]nc21 | 3.562
C-N: C=CC1([N]C)CC(OC)c2n[nH]nc21 + [CH3] | 3.420
C-O: C=CC1(N(C)C)C[CH]c2n[nH]nc21 + C[O] | 3.313
C-N: C=C[C]1CC(OC)c2n[nH]nc21 + C[N]C | 2.479

### O=C(CS)Nc1cccc([N+](=O)[O-])c1

C-H: O=C(CS)Nc1cc[c]c([N+](=O)[O-])c1 + [H] | 5.042
C-H: O=C(CS)Nc1[c]c([N+](=O)[O-])ccc1 + [H] | 5.039
C-H: O=C(CS)Nc1[c]ccc([N+](=O)[O-])c1 + [H] | 4.937
C-H: O=C(CS)Nc1c[c]cc([N+](=O)[O-])c1 + [H] | 4.918
C-N: [NH]C(=O)CS + O=[N+]([O-])c1c[c]ccc1 | 4.884
N-H: O=C(CS)[N]c1cccc([N+](=O)[O-])c1 + [H] | 4.329
C-H: O=C([CH]S)Nc1cccc([N+](=O)[O-])c1 + [H] | 3.850
S-H: O=C(C[S])Nc1cccc([N+](=O)[O-])c1 + [H] | 3.776
C-N: O=[C]CS + [NH]c1cccc([N+](=O)[O-])c1 | 3.748
C-C: O=[C]Nc1cccc([N+](=O)[O-])c1 + [CH2]S | 3.579
C-N: O=C(CS)Nc1c[c]ccc1 + O=[N+][O-] | 3.182
C-S: [CH2]C(=O)Nc1cccc([N+](=O)[O-])c1 + [SH] | 3.092

### C#CC(N)C(=O)NCCl

C-H: [C]#CC(N)C(=O)NCCl + [H] | 5.792
N-H: C#CC(N)C(=O)[N]CCl + [H] | 4.828
C-C: [C]#C + N[CH]C(=O)NCCl | 4.545
N-H: C#CC([NH])C(=O)NCCl + [H] | 4.412
C-N: C#CC(N)[C]=O + [NH]CCl | 4.262
C-N: C#CC(N)C([NH])=O + [CH2]Cl | 4.177
C-H: C#CC(N)C(=O)N[CH]Cl + [H] | 4.101
C-Cl: C#CC(N)C(=O)N[CH2] + [Cl] | 3.377
C-H: C#C[C](N)C(=O)NCCl + [H] | 3.076
C-N: C#C[CH]C(=O)NCCl + [NH2] | 3.062
C-C: C#C[CH]N + O=[C]NCCl | 3.055